## Geometry (computed, isolated molecules, Å, at the energy minimum)

24
C7H14O3
C -2.362 1.418 -2.247
H 1.698 -2.997 -0.192
H 2.911 -2.092 1.803
H 0.587 2.118 1.030
H 2.234 -0.495 -0.048
H 1.838 -3.410 2.263
C 0.293 0.054 0.591
H -3.254 1.331 -1.629
O -2.000 1.902 0.512
H -0.926 2.967 -0.785
H 1.150 1.647 -0.588
C 1.196 -2.321 0.502
H 0.160 -2.649 0.579
C 0.370 1.503 0.157
O -0.529 -0.293 1.419
H 0.933 -0.905 -1.135
O -1.200 1.072 -1.514
H -2.287 2.441 -2.625
H 1.363 -1.745 2.581
C 1.226 -0.918 -0.079
H -2.423 0.729 -3.083
C -0.971 1.934 -0.426
H -1.870 1.106 1.047
C 1.865 -2.396 1.868
SMILES: CCCC(=O)C[C@H](O)OC